Computed tautomers (isolated molecules, 298.15 K, machine-learned potential, ±0.7 kcal/mol)

tautomer A,tautomer B,ΔH (A to B) (kcal/mol),ΔG (A to B) (kcal/mol)
CC(O)=CC(=O)Nc1cccc(C(C)C)c1,CC(=O)CC(=O)Nc1cccc(C(C)C)c1,0.8,-0.1
C=C(O)CC(O)=Nc1cccc(C(C)C)c1,CC(=O)CC(=O)Nc1cccc(C(C)C)c1,-22.5,-23.3
C=C(O)C=C(O)Nc1cccc(C(C)C)c1,CC(=O)CC(=O)Nc1cccc(C(C)C)c1,-29.0,-29.6
C=C(O)CC(=O)Nc1cccc(C(C)C)c1,CC(=O)CC(=O)Nc1cccc(C(C)C)c1,-11.5,-12.6